Proton affinities, calculated (gas phase, 298.15 K, ±0.5 kcal/mol)

CC(=O)NCSCC(C)(C)C

ion formed: atom, proton affinity (kcal/mol)
- CC(=[OH+])NCSCC(C)(C)C: O, 216.5
- CC(=O)NC[SH+]CC(C)(C)C: S, 208.8

CC(=O)NCSCC(N)=O

- CC(=O)NCSCC(N)=[OH+]: O, 228.0
- CC(=[OH+])NCSCC(N)=O: O, 227.9
- CC(=O)NC[SH+]CC(N)=O: S, 203.2

CC(=O)NCSCC1CC1

- CC(=[OH+])NCSCC1CC1: O, 216.2
- CC(=O)NC[SH+]CC1CC1: S, 206.8